## Calculated geometry (isolated molecules, Å, at the energy minimum)

### COC(=O)[C@H]1C[C@@H](Oc2cc(O)no2)[C@H](SC)N1CN, C11H17N3O5S

Rotational constants (GHz): 0.397, 0.244, 0.174

37
COC(=O)[C@H]1C[C@@H](Oc2cc(O)no2)[C@H](SC)N1CN
C 1.48 -1.64 1.60
H 2.81 -0.21 -0.43
H -0.59 2.15 0.21
H 0.25 -1.79 -3.76
H 1.05 -2.47 1.03
C -0.11 0.17 1.05
H -2.79 1.43 1.15
H 1.52 -2.95 -3.34
O 1.79 -1.03 -2.60
C -0.21 1.18 -0.12
S -0.43 0.89 2.69
C 0.88 2.11 2.76
C 1.32 -1.92 -3.62
C 1.18 1.22 -0.72
H 0.98 -1.58 2.56
N 1.24 -0.36 0.94
O -1.07 0.70 -1.16
C -2.37 0.72 -0.89
H 1.87 -1.65 -4.52
H 1.79 1.96 -0.19
H 3.12 -2.81 1.89
O -3.12 0.30 -1.91
H -0.89 -0.59 0.93
H 3.31 -1.27 2.42
H 1.83 1.64 2.53
H 0.91 2.49 3.78
N -4.48 0.39 -1.51
C 1.20 -1.20 -1.41
C 1.73 -0.17 -0.41
H -6.29 0.80 -0.12
O 0.37 -2.04 -1.18
O -5.54 1.05 0.43
H 0.70 2.95 2.09
C -4.43 0.84 -0.28
N 2.92 -1.84 1.68
H 1.16 1.46 -1.78
C -3.11 1.08 0.19

### COC(=O)[C@H]1C[C@@H](S(C)(=O)=O)CC[C@H]1CN, C10H19NO4S

Rotational constants (GHz): 0.788, 0.300, 0.255

35
COC(=O)[C@H]1C[C@@H](S(C)(=O)=O)CC[C@H]1CN
H 0.22 1.02 -1.41
C -1.52 3.23 -1.61
H -0.73 -3.60 0.15
O 1.37 -1.07 -2.04
H -1.21 1.84 2.55
C 0.20 0.21 2.44
H 1.85 0.55 0.40
H -2.37 3.80 -1.95
C 0.69 -0.87 1.47
H -1.33 -1.52 1.02
H 1.59 -1.33 1.87
H -0.90 -0.14 -0.72
H 0.85 -3.40 0.51
H -0.68 3.89 -1.40
S -2.05 2.46 -0.11
H -0.52 -2.42 2.29
H 3.07 -1.85 -2.95
H 1.03 0.88 2.67
C 2.00 -2.01 -2.93
H 0.16 2.40 0.63
C -0.10 0.56 -0.48
O 2.70 -1.86 -0.42
N -0.00 -2.91 0.26
H 1.79 -3.02 -2.59
H -0.11 -0.25 3.38
C -0.37 -1.96 1.31
C 1.79 -1.15 -0.77
C 1.08 -0.19 0.15
H 1.56 -1.83 -3.90
C -0.60 1.62 0.51
O -3.03 1.47 -0.45
H -1.85 0.42 1.77
H -1.25 2.47 -2.34
C -0.96 1.03 1.87
O -2.37 3.50 0.82

### COC(=O)[C@H]1C[C@@H](S(C)(=O)=O)CC[C@@H]1CN, C10H19NO4S

Rotational constants (GHz): 0.762, 0.286, 0.235

35
COC(=O)[C@H]1C[C@@H](S(C)(=O)=O)CC[C@@H]1CN
H -3.14 -3.05 1.81
O 1.35 2.24 2.70
H -0.01 -0.01 1.71
C 0.59 -1.03 -0.80
N -0.47 -1.55 -2.97
H 2.17 2.06 -0.58
H -0.30 2.20 -0.38
C 0.41 -2.06 -1.92
C -1.62 -1.69 0.15
H 1.38 -2.26 -2.35
H -1.71 -3.56 2.75
C -0.54 0.47 0.89
H 0.66 4.58 0.18
H 0.05 -3.00 -1.49
H -1.28 -0.03 -1.07
C 1.25 4.22 1.01
H 1.28 4.96 1.81
H -0.33 -2.07 -3.82
C -2.08 -3.30 1.77
C 0.27 1.66 0.38
H 2.38 -0.18 -1.63
O -0.86 3.22 2.13
C -0.75 -0.52 -0.25
C 1.62 1.21 -0.18
S 0.45 2.81 1.73
H -1.94 -4.12 1.07
H 2.26 3.96 0.71
C 1.41 0.17 -1.28
H -1.44 -1.69 -2.70
O -2.47 -2.18 -0.56
H 2.20 0.78 0.64
O -1.31 -2.17 1.36
H 1.13 -1.52 0.02
H -1.50 0.82 1.28
H 0.90 0.62 -2.13

### COC(=O)[C@H]1C[C@@H](S(N)(=O)=O)CC[C@]1(OC)[Si](C)(C)C, C12H25NO5SSi

Rotational constants (GHz): 0.438, 0.195, 0.164

45
COC(=O)[C@H]1C[C@@H](S(N)(=O)=O)CC[C@]1(OC)[Si](C)(C)C
H 0.66 2.49 -0.36
O -0.88 0.36 -1.26
H 3.99 -3.21 -1.55
C -1.28 1.51 -1.97
H -2.00 2.11 -1.41
H -0.39 3.59 1.50
H 2.89 1.65 -0.99
H -3.07 -2.97 -0.55
H -1.60 3.64 0.22
H -1.15 -0.16 3.24
C 2.04 0.96 -0.98
H 2.95 -0.36 0.47
H 5.15 -2.44 -0.62
C 1.29 -1.37 -0.50
H -0.43 2.15 -2.23
H -3.51 -0.11 1.30
H 0.58 -0.78 1.45
C 2.48 -0.42 -0.52
H 0.90 -1.46 -1.51
H -2.04 -4.18 -1.36
N 4.19 -2.45 -0.92
C -0.98 -1.80 0.50
H -1.58 1.48 3.77
S 3.77 -1.00 -1.59
H -3.53 0.96 -0.10
O 4.89 -0.12 -1.43
H 1.60 -2.36 -0.17
H -3.96 1.59 1.49
C -1.00 0.90 3.05
H -2.16 -4.13 0.42
O 3.21 -1.26 -2.88
C 0.20 -0.84 0.43
H -1.75 1.16 -2.88
C 0.95 1.49 -0.05
O -1.80 -1.77 1.38
C -2.15 -3.54 -0.49
O -1.02 -2.67 -0.51
C -0.28 0.57 0.04
C -3.29 0.90 0.97
H 1.36 1.60 0.96
C -1.38 3.24 1.21
H 0.06 1.14 3.22
Si -1.52 1.37 1.31
H -2.09 3.67 1.91
H 1.66 0.89 -2.00